Isomers of C10H15N3 (calculated, isolated molecules, 298.15 K, machine-learned potential, ±1 kJ/mol):

isomer	relative enthalpy (kJ/mol)
c1n[nH]c2c1[C@H]1CCNCC[C@@H]1C2	0.0
c1n[nH]c2c1[C@H]1CCNCC[C@H]1C2	0.8